Reaction enthalpies from bond strengths (calculated, isolated molecules, 298.15 K, bond dissociation enthalpies in kcal/mol, from a machine-learned potential, ±0.5 kcal/mol)

CCPC + Br -> CPCBr + C; broken C-C in CCPC 84.3, Br-H in Br 87.2; formed C-Br in CPCBr 66.1, C-H in C 104.7; ΔH 171.5 - 170.8 = 0.7 kcal/mol

COCPCC1CO1 + Cl -> ClCC1CO1 + COCP; broken C-P in COCPCC1CO1 71.6, Cl-H in Cl 103.0; formed C-Cl in ClCC1CO1 81.5, P-H in COCP 82.1; ΔH 174.6 - 163.6 = 11.0 kcal/mol

COPCC(=O)O + Cl -> COPCCl + O=CO; broken C-C in COPCC(=O)O 89.2, Cl-H in Cl 103.0; formed C-Cl in COPCCl 78.7, C-H in O=CO 98.4; ΔH 192.2 - 177.1 = 15.1 kcal/mol

COPCC1CCC1 + [H][H] -> C1CCC1 + COPC; broken C-C in COPCC1CCC1 86.7, H-H in [H][H] 104.1; formed C-H in C1CCC1 99.8, C-H in COPC 98.3; ΔH 190.8 - 198.1 = -7.3 kcal/mol